Computed bonds broken and formed (isolated molecules, 298.15 K, bond dissociation enthalpies in kJ/mol, from a machine-learned potential, ±2 kJ/mol)

COCC(O)CC(=O)OC + water, O → COC(=O)CC(O)C(O)OC + hydrogen, [H][H]: ΔH 41.1 kJ/mol
  broken: C-H in COCC(O)CC(=O)OC 405.3, O-H in water, O 496.4
  formed: C-O in COC(=O)CC(O)C(O)OC 425.2, H-H in hydrogen, [H][H] 435.4

O=Cc1cccc([N+](=O)[O-])c1CO + hydrogen, [H][H] → O=Cc1ccccc1CO + O=[NH+][O-]: ΔH -48.6 kJ/mol
  broken: C-N in O=Cc1cccc([N+](=O)[O-])c1CO 283.7, H-H in hydrogen, [H][H] 435.4
  formed: C-H in O=Cc1ccccc1CO 473.2, N-H in O=[NH+][O-] 294.5

COOCCC(=O)O + chlorine, ClCl → O=C(O)Cl + COOCCCl: ΔH -73.6 kJ/mol
  broken: C-C in COOCCC(=O)O 393.6, Cl-Cl in chlorine, ClCl 242.0
  formed: C-Cl in O=C(O)Cl 352.0, C-Cl in COOCCCl 357.2

N#CCC(=O)C(=O)CCCl + bromine, BrBr → N#CCC(=O)C(=O)Br + ClCCBr: ΔH -21.5 kJ/mol
  broken: C-C in N#CCC(=O)C(=O)CCCl 348.8, Br-Br in bromine, BrBr 192.5
  formed: C-Br in N#CCC(=O)C(=O)Br 269.5, C-Br in ClCCBr 293.3